Isomers, calculated (gas phase, 298.15 K)

C6H6F2N2O (±0.009 eV):

{"isomer": "N#CC[C@@H]1C(=O)N[C@@H]1C(F)F", "relative_enthalpy_ev": 0.045}
{"isomer": "N#CC[C@@H]1C(=O)N[C@H]1C(F)F", "relative_enthalpy_ev": 0.000}

C10H10F2 (±0.01 eV):

{"isomer": "FC/C=C\\c1cccc(CF)c1", "relative_enthalpy_ev": 0.079}
{"isomer": "FC/C=C/c1cccc(CF)c1", "relative_enthalpy_ev": 0.000}

C5H10ClNO (±0.016 eV):

{"isomer": "CN(C)[C@@H]1C[C@@]1(O)Cl", "relative_enthalpy_ev": 0.732}
{"isomer": "CO[C@@H]1CNC[C@H]1Cl", "relative_enthalpy_ev": 0.000}

C17H12N4O3 (±0.04 eV):

{"isomer": "O=[N+]([O-])c1cc(/N=C/c2cccc(/C=N/O)c2)c2ncccc2c1", "relative_enthalpy_ev": 3.527}
{"isomer": "CCOc1cnc(C#N)c(C(=O)Oc2cccc3nccnc23)c1", "relative_enthalpy_ev": 0.000}

C20H30N2S (±0.014 eV):

{"isomer": "C(=N\\c1ccc(N[C@@H]2CCCCCS2)cc1)/C1CCCCCC1", "relative_enthalpy_ev": 0.025}
{"isomer": "C(=N/c1ccc(N[C@@H]2CCCCCS2)cc1)/C1CCCCCC1", "relative_enthalpy_ev": 0.000}

C18H21NSSi (±0.04 eV):

{"isomer": "C[Si](C)(CCNc1cccc2ccsc12)c1ccccc1", "relative_enthalpy_ev": 0.315}
{"isomer": "C[Si](C)(C)c1cc(CCc2cnc3ccccc3c2)cs1", "relative_enthalpy_ev": 0.000}

C7H9NO (±0.008 eV):

{"isomer": "C#CC[C@@H]1C[C@@H]1C(N)=O", "relative_enthalpy_ev": 0.046}
{"isomer": "C#CC[C@@H]1C[C@H]1C(N)=O", "relative_enthalpy_ev": 0.000}

C5H8O2S (±0.008 eV):

{"isomer": "CS/C(O)=C\\C(C)=O", "relative_enthalpy_ev": 0.589}
{"isomer": "CS/C(O)=C/C(C)=O", "relative_enthalpy_ev": 0.000}